Computed conformers (isolated molecules, atoms numbered as in the SMILES, hydrogens last, ±0.4 kJ/mol)

**Cc1ccc(CO[SiH2][S@@](C)=O)cc1**

conformer: shape, relative energy (kJ/mol)
1: C4-C5-C6-O7 98°; C5-C6-O7-Si8 -55°; C6-O7-Si8-S9 -64°; O7-Si8-S9-C10 -57°, 0.00
2: C4-C5-C6-O7 72°; C5-C6-O7-Si8 122°; C6-O7-Si8-S9 -64°; O7-Si8-S9-C10 -53°, 0.59
3: C4-C5-C6-O7 -97°; C5-C6-O7-Si8 128°; C6-O7-Si8-S9 -68°; O7-Si8-S9-C10 -54°, 0.74
4: C4-C5-C6-O7 -101°; C5-C6-O7-Si8 57°; C6-O7-Si8-S9 65°; O7-Si8-S9-C10 -172°, 1.34
5: C4-C5-C6-O7 -79°; C5-C6-O7-Si8 -118°; C6-O7-Si8-S9 59°; O7-Si8-S9-C10 -176°, 4.65

**Cc1ccc(CO[SiH2]c2ccccc2)cc1**

1: C4-C5-C6-O7 116°; C5-C6-O7-Si8 -55°; C6-O7-Si8-C9 76°; O7-Si8-C9-C10 71°, 0.00
2: C4-C5-C6-O7 63°; C5-C6-O7-Si8 51°; C6-O7-Si8-C9 -77°; O7-Si8-C9-C10 112°, 0.31
3: C4-C5-C6-O7 57°; C5-C6-O7-Si8 84°; C6-O7-Si8-C9 -54°; O7-Si8-C9-C10 118°, 2.02
4: C4-C5-C6-O7 110°; C5-C6-O7-Si8 -55°; C6-O7-Si8-C9 -47°; O7-Si8-C9-C10 118°, 2.77
5: C4-C5-C6-O7 111°; C5-C6-O7-Si8 -56°; C6-O7-Si8-C9 -48°; O7-Si8-C9-C10 -60°, 2.78

**Cc1ccc(CO[SiH3])cc1**

1: C4-C5-C6-O7 -119°; C5-C6-O7-Si8 60°, 0.00
2: C4-C5-C6-O7 142°; C5-C6-O7-Si8 -179°, 2.89
3: C4-C5-C6-O7 91°; C5-C6-O7-Si8 -180°, 3.57

**Cc1ccc([SiH2]OCCc2ccccc2)cc1**

1: C4-C5-Si6-O7 130°; C5-Si6-O7-C8 -51°; Si6-O7-C8-C9 147°; O7-C8-C9-C10 -65°; C8-C9-C10-C11 91°, 0.00
2: C4-C5-Si6-O7 48°; C5-Si6-O7-C8 52°; Si6-O7-C8-C9 -147°; O7-C8-C9-C10 64°; C8-C9-C10-C11 -91°, 0.05
3: C4-C5-Si6-O7 75°; C5-Si6-O7-C8 50°; Si6-O7-C8-C9 -103°; O7-C8-C9-C10 174°; C8-C9-C10-C11 94°, 6.48
4: C4-C5-Si6-O7 77°; C5-Si6-O7-C8 49°; Si6-O7-C8-C9 -103°; O7-C8-C9-C10 176°; C8-C9-C10-C11 -93°, 6.60
5: C4-C5-Si6-O7 60°; C5-Si6-O7-C8 57°; Si6-O7-C8-C9 -164°; O7-C8-C9-C10 -179°; C8-C9-C10-C11 -87°, 9.33

**Cc1ccc([SiH2]OCCl)cc1**

1: C4-C5-Si6-O7 -94°; C5-Si6-O7-C8 40°; Si6-O7-C8-Cl9 65°, 0.00
2: C4-C5-Si6-O7 -109°; C5-Si6-O7-C8 40°; Si6-O7-C8-Cl9 67°, 0.44
3: C4-C5-Si6-O7 48°; C5-Si6-O7-C8 -170°; Si6-O7-C8-Cl9 80°, 8.16
4: C4-C5-Si6-O7 62°; C5-Si6-O7-C8 57°; Si6-O7-C8-Cl9 174°, 12.06
5: C4-C5-Si6-O7 118°; C5-Si6-O7-C8 -59°; Si6-O7-C8-Cl9 -161°, 12.14

**Cc1ccc([SiH2]OCOC(F)(F)F)cc1**

1: C4-C5-Si6-O7 -79°; C5-Si6-O7-C8 -39°; Si6-O7-C8-O9 -60°; O7-C8-O9-C10 -80°; C8-O9-C10-F11 66°, 0.00
2: C4-C5-Si6-O7 93°; C5-Si6-O7-C8 88°; Si6-O7-C8-O9 -56°; O7-C8-O9-C10 -86°; C8-O9-C10-F11 -63°, 1.05
3: C4-C5-Si6-O7 100°; C5-Si6-O7-C8 -39°; Si6-O7-C8-O9 -61°; O7-C8-O9-C10 169°; C8-O9-C10-F11 -63°, 3.43
4: C4-C5-Si6-O7 106°; C5-Si6-O7-C8 -31°; Si6-O7-C8-O9 137°; O7-C8-O9-C10 -81°; C8-O9-C10-F11 -174°, 5.55
5: C4-C5-Si6-O7 49°; C5-Si6-O7-C8 -173°; Si6-O7-C8-O9 68°; O7-C8-O9-C10 80°; C8-O9-C10-F11 58°, 6.43